## Computed reaction enthalpies from bond strengths (gas phase, 298.15 K, bond dissociation enthalpies in kJ/mol, from a machine-learned potential, ±2 kJ/mol)

Fc1nnn(C(F)F)n1 + F (hydrogen fluoride) -> FF (fluorine) + FC(F)n1ncnn1
Broken: F-C in Fc1nnn(C(F)F)n1 551.8, F-H in F (hydrogen fluoride) 570.3
Formed: F-F in FF (fluorine) 160.4, C-H in FC(F)n1ncnn1 510.9
ΔH = 1122.1 - 671.3 = 450.8 kJ/mol

CC(Br)C=O + [H][H] (hydrogen) -> CCBr (bromoethane) + C=O (formaldehyde)
Broken: C-C in CC(Br)C=O 338.3, H-H in [H][H] (hydrogen) 435.4
Formed: C-H in CCBr (bromoethane) 412.7, C-H in C=O (formaldehyde) 368.5
ΔH = 773.7 - 781.2 = -7.5 kJ/mol

NCc1cccc(C(=O)Cc2ccccc2)c1 + N (ammonia) -> NN (hydrazine) + Cc1cccc(C(=O)Cc2ccccc2)c1
Broken: N-C in NCc1cccc(C(=O)Cc2ccccc2)c1 309.9, N-H in N (ammonia) 448.6
Formed: N-N in NN (hydrazine) 273.5, C-H in Cc1cccc(C(=O)Cc2ccccc2)c1 375.6
ΔH = 758.5 - 649.1 = 109.4 kJ/mol